Geometry and vibrations, calculated (isolated molecules, Å, at the energy minimum):

COC/C=C/CC(C)(C)C, C9H18O:

28
COC/C=C/CC(C)(C)C
H 2.975 1.532 -1.077
H 0.482 2.807 0.184
C 0.387 1.798 -0.219
H -3.588 -0.683 0.624
H -2.657 0.274 -0.547
C 2.845 1.467 0.005
H -4.384 -0.036 -0.827
H 2.961 2.468 0.420
H -0.607 1.425 0.028
H 1.536 -0.429 -1.348
H -0.576 -1.330 -2.012
H -0.151 -1.484 1.006
H -2.060 -3.270 -1.241
O -3.203 -1.632 -1.176
C 1.474 0.892 0.353
C 1.376 -0.514 -0.270
H -2.147 -2.524 0.364
H 0.463 1.858 -1.306
H 2.201 -1.114 0.128
C -2.055 -2.319 -0.709
C -0.781 -1.579 -0.975
H 1.471 1.807 2.312
H 3.643 0.840 0.405
C 1.335 0.818 1.872
H 0.349 0.459 2.168
C 0.085 -1.228 -0.023
C -3.461 -0.457 -0.440
H 2.086 0.153 2.301

Frequencies (harmonic, cm-1): 22, 59, 76, 106, 138, 202, 218, 242, 268, 278, 292, 316, 336, 381, 391, 410, 464, 496, 558, 743, 830, 896, 932, 950, 951, 953, 960, 980, 1005, 1039, 1056, 1094, 1117, 1154, 1185, 1199, 1226, 1237, 1283, 1290, 1315, 1330, 1336, 1369, 1401, 1402, 1403, 1428, 1475, 1479, 1486, 1490, 1493, 1495, 1499, 1511, 1514, 1518, 1523, 1720, 2991, 2996, 3010, 3022, 3024, 3029, 3060, 3060, 3088, 3097, 3098, 3100, 3104, 3106, 3111, 3131, 3140, 3142
Zero-point energy: 159.9 kcal/mol
Entropy at 298.15 K (vibrations below 60 cm^-1 counted as 60): 462.2 J/(mol K)
Rotational constants (GHz): 2.519, 0.571, 0.534

COC/C=C\CC(C)(C)C, C9H18O:

28
COC/C=C\CC(C)(C)C
O 0.226 2.722 2.373
H -1.179 0.070 -2.858
H -0.807 1.580 0.997
C 0.121 2.153 1.079
H 1.239 -2.522 -1.662
H 2.283 -0.413 0.141
H 0.463 -1.848 -3.098
H -2.291 -1.776 -0.599
C 0.132 -0.867 0.216
C 1.317 1.319 0.734
H -1.708 0.593 -1.257
C -1.462 -2.116 -1.222
C -0.855 0.221 -1.827
C 0.073 1.754 3.387
H 0.839 0.978 3.324
C 1.321 0.034 0.366
C 0.816 -1.612 -2.093
C -0.335 -1.087 -1.238
H -1.845 -2.285 -2.229
H 0.384 -1.844 0.638
H -0.912 1.278 3.326
H 2.265 1.840 0.809
H -0.081 0.989 -1.824
H -1.112 -3.071 -0.828
H 0.052 2.999 0.395
H 1.613 -0.874 -2.182
H -0.714 -0.486 0.792
H 0.161 2.270 4.338

Frequencies (harmonic, cm-1): 24, 44, 71, 108, 149, 220, 228, 245, 280, 288, 298, 342, 367, 388, 402, 419, 472, 528, 580, 722, 797, 904, 925, 945, 951, 953, 960, 975, 1015, 1019, 1046, 1058, 1112, 1149, 1185, 1201, 1226, 1239, 1275, 1281, 1317, 1324, 1344, 1379, 1401, 1402, 1427, 1445, 1476, 1484, 1486, 1493, 1493, 1497, 1505, 1512, 1515, 1518, 1524, 1707, 2995, 3018, 3022, 3022, 3024, 3029, 3058, 3073, 3086, 3096, 3098, 3100, 3103, 3107, 3110, 3139, 3141, 3161
Zero-point energy: 160.1 kcal/mol
Entropy at 298.15 K (vibrations below 60 cm^-1 counted as 60): 457.7 J/(mol K)
Rotational constants (GHz): 2.533, 0.595, 0.583

COC/C=C/CC(C)C, C8H16O:

25
COC/C=C/CC(C)C
H 3.002 0.585 -1.822
O 2.353 2.415 -1.101
H 2.463 2.828 0.852
H 1.266 0.900 -2.023
C 2.204 1.968 0.236
C 0.530 0.278 0.994
H -2.880 -2.883 0.450
C -0.840 -0.223 1.325
H -0.488 -2.235 0.693
H 2.921 1.165 0.447
H 0.019 2.218 0.381
H -0.321 -0.817 -1.342
H -0.883 -0.476 2.388
H 2.447 1.783 -3.014
H -1.573 0.570 1.155
C 0.816 1.499 0.543
H -1.572 -2.047 -1.541
H -2.561 -2.235 2.061
C -2.588 -1.988 1.000
H 1.347 -0.426 1.135
C 2.257 1.360 -2.031
H -3.366 -1.236 0.850
C -1.243 -1.462 0.518
C -1.287 -1.161 -0.974
H -2.021 -0.379 -1.181

Frequencies (harmonic, cm-1): 34, 58, 79, 110, 140, 200, 222, 239, 258, 306, 320, 389, 416, 422, 495, 546, 792, 857, 891, 931, 950, 952, 977, 987, 1004, 1064, 1092, 1142, 1153, 1183, 1188, 1202, 1220, 1251, 1292, 1310, 1321, 1351, 1372, 1383, 1402, 1406, 1421, 1476, 1481, 1492, 1495, 1499, 1500, 1510, 1515, 1519, 1723, 2990, 2996, 3011, 3015, 3026, 3029, 3060, 3061, 3089, 3098, 3103, 3110, 3116, 3118, 3138, 3144
Zero-point energy: 142.4 kcal/mol
Entropy at 298.15 K (vibrations below 60 cm^-1 counted as 60): 441.3 J/(mol K)
Rotational constants (GHz): 3.348, 0.664, 0.583

COC/C=C\CC(C)C, C8H16O:

25
COC/C=C\CC(C)C
C 0.360 -0.837 -1.024
H -0.404 1.806 -0.625
H 0.278 -0.249 -3.709
C 0.180 1.046 2.840
C 1.367 -0.782 1.976
C -1.213 1.126 -0.903
H 1.186 -0.189 -0.723
H -1.083 -2.181 -0.077
H -0.812 1.137 -3.619
H 2.141 -1.478 2.298
H 1.804 -0.113 1.229
C -0.220 -1.562 0.152
C 0.199 -1.540 1.420
H -0.006 1.568 3.774
O 1.020 -0.047 3.137
H -1.658 0.744 0.015
H 0.779 -1.574 -1.716
C -0.679 -0.000 -1.776
C -0.080 0.552 -3.062
H 0.767 1.204 -2.837
H -1.969 1.706 -1.433
H -1.513 -0.660 -2.038
H -0.771 0.721 2.412
H 0.663 1.730 2.134
H -0.338 -2.130 2.154

Frequencies (harmonic, cm-1): 25, 52, 80, 109, 167, 210, 234, 245, 267, 318, 354, 373, 410, 434, 525, 603, 711, 846, 901, 931, 943, 954, 979, 990, 1010, 1020, 1071, 1144, 1150, 1178, 1185, 1203, 1223, 1257, 1279, 1302, 1321, 1371, 1373, 1387, 1406, 1421, 1446, 1476, 1480, 1492, 1496, 1497, 1504, 1510, 1512, 1519, 1712, 2995, 3012, 3016, 3023, 3025, 3028, 3058, 3074, 3087, 3096, 3102, 3110, 3116, 3125, 3140, 3156
Zero-point energy: 142.6 kcal/mol
Entropy at 298.15 K (vibrations below 60 cm^-1 counted as 60): 437.0 J/(mol K)
Rotational constants (GHz): 2.734, 0.781, 0.687

COC/C=C/CN(C)C, C7H15NO:

24
COC/C=C/CN(C)C
H 0.016 1.115 -2.195
H -2.043 -2.807 0.694
O -0.069 -3.423 0.573
C -1.273 -3.037 -0.051
H 0.736 3.870 0.132
H 1.126 3.233 -1.480
H -0.485 3.896 -1.145
N -0.154 2.027 -0.281
H 1.239 -2.907 1.996
H -1.541 1.889 -1.831
C 0.425 0.020 0.993
H -0.367 0.159 1.724
H 1.704 1.003 -0.407
H -1.137 -2.162 -0.690
C -0.727 1.307 -1.404
H 1.391 1.906 1.080
H -0.359 -2.164 2.189
C 0.335 3.321 -0.719
H -1.601 -3.877 -0.657
C 0.925 1.264 0.330
H 1.669 -1.349 0.007
C 0.417 -2.433 1.462
C 0.895 -1.203 0.753
H -1.123 0.351 -1.070

Frequencies (harmonic, cm-1): 39, 58, 86, 114, 145, 205, 234, 258, 273, 332, 340, 384, 400, 461, 505, 553, 803, 885, 944, 961, 996, 1008, 1051, 1068, 1101, 1123, 1134, 1158, 1185, 1192, 1213, 1223, 1270, 1305, 1308, 1323, 1342, 1394, 1405, 1441, 1469, 1476, 1489, 1492, 1495, 1499, 1504, 1506, 1517, 1519, 1724, 2922, 2933, 2940, 2993, 2997, 3051, 3057, 3077, 3084, 3089, 3125, 3133, 3139, 3140, 3145
Zero-point energy: 135.4 kcal/mol
Entropy at 298.15 K (vibrations below 60 cm^-1 counted as 60): 435.5 J/(mol K)
Rotational constants (GHz): 3.587, 0.664, 0.587

COC/C=C\COC, C6H12O2:

20
COC/C=C\COC
C -0.209 -0.282 -2.398
H 0.362 0.647 -2.301
H 0.258 -1.045 -1.769
H 3.284 -0.157 1.182
H 0.125 1.443 1.046
H -1.887 -1.623 0.090
C -0.591 -0.572 1.339
O -1.562 -0.080 -2.058
H -2.760 0.676 -0.642
H -0.466 -1.437 1.981
H 1.862 -0.845 0.368
H 2.237 0.883 0.191
C 0.179 0.636 1.782
H -0.185 -0.608 -3.434
C 2.258 0.034 0.883
C -1.712 0.388 -0.730
O 1.532 0.323 2.057
C -1.391 -0.677 0.274
H -0.229 1.011 2.721
H -1.103 1.285 -0.580

Frequencies (harmonic, cm-1): 38, 45, 105, 127, 174, 219, 240, 284, 356, 391, 444, 513, 625, 719, 946, 950, 980, 1001, 1005, 1024, 1119, 1157, 1161, 1184, 1188, 1219, 1226, 1265, 1309, 1326, 1363, 1396, 1444, 1476, 1478, 1491, 1496, 1498, 1506, 1512, 1520, 1712, 2993, 2995, 3011, 3029, 3055, 3057, 3087, 3090, 3142, 3142, 3143, 3162
Zero-point energy: 110.3 kcal/mol
Entropy at 298.15 K (vibrations below 60 cm^-1 counted as 60): 407.9 J/(mol K)
Rotational constants (GHz): 3.296, 1.112, 0.922